Conformers (calculated, gas phase, atoms numbered as in the SMILES, hydrogens last, from a machine-learned potential, ±0.004 eV)

C=CN1CC[C@]23[C@H](CCO)CCC[C@H]2C[C@H](N)[C@H]13

conformer,shape,energy above the lowest (eV)
1,C1-C2-N3-C4 12°; C6-C7-C8-C9 169°; C7-C8-C9-O10 -59°; C8-C9-O10-H31 -64°; C15-C16-N17-H42 -166°,0.000
2,C1-C2-N3-C4 -160°; C6-C7-C8-C9 -171°; C7-C8-C9-O10 -57°; C8-C9-O10-H31 -178°; C15-C16-N17-H42 173°; C5 on C6 equatorial; C18 on C6 axial; C8 on C7 axial; C15 on C14 equatorial,0.064
3,C1-C2-N3-C4 13°; C6-C7-C8-C9 74°; C7-C8-C9-O10 177°; C8-C9-O10-H31 170°; C15-C16-N17-H42 60°,0.087
4,C1-C2-N3-C4 -160°; C6-C7-C8-C9 -172°; C7-C8-C9-O10 -167°; C8-C9-O10-H31 -64°; C15-C16-N17-H42 175°; C5 on C6 equatorial; C18 on C6 axial; C8 on C7 axial; C15 on C14 equatorial,0.090
5,C1-C2-N3-C4 -164°; C6-C7-C8-C9 150°; C7-C8-C9-O10 -65°; C8-C9-O10-H31 -64°; C15-C16-N17-H42 -75°; C5 on C6 axial; C18 on C6 equatorial; C8 on C7 equatorial; C15 on C14 axial,0.100

C=CN1CC[C@]23[C@H](CCO)CCC[C@H]2C[C@@H](N)[C@@H]13

conformer,shape,energy above the lowest (eV)
1,C1-C2-N3-C4 -20°; C6-C7-C8-C9 157°; C7-C8-C9-O10 -63°; C8-C9-O10-H31 -3°; C15-C16-N17-H42 -72°; hydrogen bond O10-H···N17 2.04 Å,0.000
2,C1-C2-N3-C4 -19°; C6-C7-C8-C9 162°; C7-C8-C9-O10 -176°; C8-C9-O10-H31 -60°; C15-C16-N17-H42 -80°; C5 on C6 axial; C18 on C6 equatorial; C8 on C7 equatorial; C15 on C14 axial,0.032
3,C1-C2-N3-C4 -20°; C6-C7-C8-C9 89°; C7-C8-C9-O10 171°; C8-C9-O10-H31 171°; C15-C16-N17-H42 -76°; C5 on C6 axial; C18 on C6 equatorial; C8 on C7 equatorial; C15 on C14 axial,0.114
4,C1-C2-N3-C4 -20°; C6-C7-C8-C9 -85°; C7-C8-C9-O10 178°; C8-C9-O10-H31 53°; C15-C16-N17-H42 -85°; C5 on C6 axial; C18 on C6 equatorial; C8 on C7 equatorial; C15 on C14 axial,0.133
5,C1-C2-N3-C4 -19°; C6-C7-C8-C9 -178°; C7-C8-C9-O10 -57°; C8-C9-O10-H31 -179°; C15-C16-N17-H42 171°,0.164

C=CN1CC[C@]23[C@H](CCO)CCC[C@@H]2C[C@H](N)[C@@H]13

conformer,shape,energy above the lowest (eV)
1,C1-C2-N3-C4 -21°; C6-C7-C8-C9 85°; C7-C8-C9-O10 -140°; C8-C9-O10-H31 79°; C15-C16-N17-H42 62°; C5 on C6 axial; C18 on C6 equatorial; C8 on C7 equatorial; C15 on C14 equatorial,0.000
2,C1-C2-N3-C4 -20°; C6-C7-C8-C9 168°; C7-C8-C9-O10 78°; C8-C9-O10-H31 175°; C15-C16-N17-H42 61°; C5 on C6 axial; C18 on C6 equatorial; C8 on C7 equatorial; C15 on C14 equatorial,0.033
3,C1-C2-N3-C4 -18°; C6-C7-C8-C9 90°; C7-C8-C9-O10 62°; C8-C9-O10-H31 66°; C15-C16-N17-H42 175°; C5 on C6 axial; C18 on C6 equatorial; C8 on C7 equatorial; C15 on C14 equatorial,0.057
4,C1-C2-N3-C4 -19°; C6-C7-C8-C9 176°; C7-C8-C9-O10 -59°; C8-C9-O10-H31 69°; C15-C16-N17-H42 56°; C5 on C6 axial; C18 on C6 equatorial; C8 on C7 equatorial; C15 on C14 equatorial,0.063
5,C1-C2-N3-C4 -21°; C6-C7-C8-C9 84°; C7-C8-C9-O10 -131°; C8-C9-O10-H31 83°; C15-C16-N17-H42 64°,0.097